# Computed bonds broken and formed (gas phase, 298.15 K, bond dissociation enthalpies in kJ/mol, ±3 kJ/mol)

C#CCC=Cc1cccc(Cc2ccccc2)c1 + hydrogen chloride, Cl -> C#CCC=Cc1cccc(CCl)c1 + benzene, c1ccccc1
Broken: C-C in C#CCC=Cc1cccc(Cc2ccccc2)c1 381.8, Cl-H in hydrogen chloride, Cl 431.1
Formed: C-Cl in C#CCC=Cc1cccc(CCl)c1 301.8, C-H in benzene, c1ccccc1 471.0
ΔH = 812.9 - 772.8 = 40.1 kJ/mol